# Deprotonation enthalpies of CC(=O)Oc1cnc(Br)nc1 (computed, gas phase, 298.15 K, machine-learned potential, ±0.5 kcal/mol)

ion formed: atom; deprotonation enthalpy (kcal/mol)
- [CH2-]C(=O)Oc1cnc(Br)nc1: C; 349.0